Computed tautomeric equilibria (gas phase, 298.15 K, ±0.03 eV)

| tautomer A | tautomer B | ΔH (A to B) (eV) | ΔG (A to B) (eV) |
| --- | --- | --- | --- |
| C#CCC(O)=Nc1cccc(C(C)(C)C)c1 | C#CCC(=O)Nc1cccc(C(C)(C)C)c1 | -0.564 | -0.581 |
| C#CC=C(O)Nc1cccc(C(C)(C)C)c1 | C#CCC(=O)Nc1cccc(C(C)(C)C)c1 | -0.724 | -0.729 |
| C=C(O)c1nc(-c2ccccc2)cs1 | CC(=O)c1nc(-c2ccccc2)cs1 | -0.416 | -0.451 |